Conformers of CC(=O)C[C@@H]1C[C@H]1/C=C/Cc1ccccc1 (calculated, gas phase, atoms numbered as in the SMILES, hydrogens last, machine-learned potential, ±0.004 eV)

conformer,shape,ΔE (eV)
1,C1-C2-C4-C5 43°; C2-C4-C5-C6 140°; C6-C7-C8-C9 -149°; C8-C9-C10-C11 1°; C9-C10-C11-C12 -88°,0.000
2,C1-C2-C4-C5 -171°; C2-C4-C5-C6 160°; C6-C7-C8-C9 103°; C8-C9-C10-C11 1°; C9-C10-C11-C12 87°,0.038
3,C1-C2-C4-C5 -170°; C2-C4-C5-C6 159°; C6-C7-C8-C9 102°; C8-C9-C10-C11 118°; C9-C10-C11-C12 101°,0.040
4,C1-C2-C4-C5 46°; C2-C4-C5-C6 142°; C6-C7-C8-C9 83°; C8-C9-C10-C11 -121°; C9-C10-C11-C12 53°,0.055
5,C1-C2-C4-C5 168°; C2-C4-C5-C6 -89°; C6-C7-C8-C9 94°; C8-C9-C10-C11 1°; C9-C10-C11-C12 -89°,0.072